Calculated positions (Å), a relaxed molecule. Atoms in the order of the SMILES, hydrogens last

COCSSCc1ccco1

{"atoms": ["C", "O", "C", "S", "S", "C", "C", "C", "C", "C", "O", "H", "H", "H", "H", "H", "H", "H", "H", "H", "H"],
 "positions": [[-0.713, 3.107, 0.763], [-0.025, 2.876, -0.451], [0.448, 1.575, -0.569], [1.834, 1.165, 0.563], [0.935, 0.165, 2.083], [0.989, -1.568, 1.487], [0.25, -1.771, 0.229], [0.654, -1.92, -1.059], [-0.537, -1.973, -1.852], [-1.569, -1.848, -0.983], [-1.11, -1.723, 0.292], [-1.513, 2.374, 0.901], [-0.034, 3.051, 1.615], [-1.135, 4.106, 0.699], [0.849, 1.471, -1.574], [-0.333, 0.831, -0.392], [2.029, -1.856, 1.358], [0.556, -2.149, 2.303], [1.674, -1.978, -1.396], [-0.613, -2.092, -2.918], [-2.636, -1.841, -1.099]]}

Bonds of each atom but hydrogen, with their lengths:
C1: O2 1.414, H12 1.094, H13 1.091, H14 1.086
O2: C1 1.414, C3 1.389
C3: O2 1.389, S4 1.836, H15 1.087, H16 1.093
S4: C3 1.836, S5 2.029
S5: S4 2.029, C6 1.833
C6: S5 1.833, C7 1.473, H17 1.087, H18 1.091
C7: C6 1.473, C8 1.358, O11 1.362
C8: C7 1.358, C9 1.432, H19 1.076
C9: C8 1.432, C10 1.355, H20 1.075
C10: C9 1.355, O11 1.361, H21 1.073
O11: C7 1.362, C10 1.361

Angles: C1–O2–C3 113°, O2–C3–S4 114°, C3–S4–S5 104°, S4–S5–C6 102°, S5–C6–C7 113°, C6–C7–C8 133°, C6–C7–O11 117°, C8–C7–O11 110°, C7–C8–C9 106°, C8–C9–C10 106°, C9–C10–O11 111°, C7–O11–C10 107°